## Calculated enthalpies of homolysis (isolated molecules, 298.15 K, some bonds left out, ±1.9 kJ/mol)

### O=C(O)CCP(=O)(O)O

bond: radicals formed; enthalpy of homolysis (kJ/mol)
C-O: O=[C]CCP(=O)(O)O + hydroxyl radical ([OH]); 464
C-C: O=[C]O + [CH2]CP(=O)(O)O; 394
C-C: [CH2]C(=O)O + [CH2]P(=O)(O)O; 369
C-P: [CH2]CC(=O)O + O=[P](O)O; 392
O-P: O=C(O)CC[P](=O)O + hydroxyl radical ([OH]); 509
O-H: [O]C(=O)CCP(=O)(O)O + hydrogen atom ([H]); 467
C-H: O=C(O)[CH]CP(=O)(O)O + hydrogen atom ([H]); 390
C-H: O=C(O)C[CH]P(=O)(O)O + hydrogen atom ([H]); 414
O-H: [O]P(=O)(O)CCC(=O)O + hydrogen atom ([H]); 480

### OCC(Br)C1CO1

C-O: hydroxyl radical ([OH]) + [CH2]C(Br)C1CO1; 394
C-C: [CH2]O + Br[CH]C1CO1; 360
C-Br: OC[CH]C1CO1 + bromine atom ([Br]); 293
C-C: OC[CH]Br + [CH]1CO1; 405
O-H: [O]CC(Br)C1CO1 + hydrogen atom ([H]); 449
C-H: OC[C](Br)C1CO1 + hydrogen atom ([H]); 407
C-H: OCC(Br)[C]1CO1 + hydrogen atom ([H]); 422
C-H: OCC(Br)C1[CH]O1 + hydrogen atom ([H]); 436

### O=[N+]([O-])CCCl

C-C: [CH2][N+](=O)[O-] + [CH2]Cl; 365
C-Cl: [CH2]C[N+](=O)[O-] + chlorine atom ([Cl]); 349
C-H: O=[N+]([O-])[CH]CCl + hydrogen atom ([H]); 410
C-H: O=[N+]([O-])C[CH]Cl + hydrogen atom ([H]); 408
C-N: O=[N+][O-] + [CH2]CCl; 247

### N#CC1OC1CCO

C-C: [C]#N + OCCC1[CH]O1; 510
C-C: N#CC1[CH]O1 + [CH2]CO; 414
C-C: [CH2]C1OC1C#N + [CH2]O; 359
C-O: [CH2]CC1OC1C#N + hydroxyl radical ([OH]); 400
C-H: N#C[C]1OC1CCO + hydrogen atom ([H]); 419
C-H: N#CC1O[C]1CCO + hydrogen atom ([H]); 433
C-H: N#CC1OC1[CH]CO + hydrogen atom ([H]); 414
C-H: N#CC1OC1C[CH]O + hydrogen atom ([H]); 398
O-H: N#CC1OC1CC[O] + hydrogen atom ([H]); 444

### CCc1cc(CO)on1

C-C: methyl radical ([CH3]) + [CH2]c1cc(CO)on1; 338
C-C: ethyl radical ([CH2]C) + OCc1c[c]no1; 454
C-C: CCc1c[c]on1 + [CH2]O; 443
C-O: [CH2]c1cc(CC)no1 + hydroxyl radical ([OH]); 333
C-H: [CH2]Cc1cc(CO)on1 + hydrogen atom ([H]); 426
C-H: C[CH]c1cc(CO)on1 + hydrogen atom ([H]); 380
C-H: CCc1[c]c(CO)on1 + hydrogen atom ([H]); 508
C-H: CCc1cc([CH]O)on1 + hydrogen atom ([H]); 351
O-H: CCc1cc(C[O])on1 + hydrogen atom ([H]); 442

### OCCCCCCBr

C-O: hydroxyl radical ([OH]) + [CH2]CCCCCBr; 395
C-C: [CH2]O + [CH2]CCCCBr; 362
C-C: [CH2]CO + [CH2]CCCBr; 374
C-C: [CH2]CCO + [CH2]CCBr; 375
C-C: [CH2]CCCO + [CH2]CBr; 367
C-C: [CH2]CCCCO + [CH2]Br; 377
C-Br: [CH2]CCCCCO + bromine atom ([Br]); 300
O-H: [O]CCCCCCBr + hydrogen atom ([H]); 442
C-H: O[CH]CCCCCBr + hydrogen atom ([H]); 398
C-H: OC[CH]CCCCBr + hydrogen atom ([H]); 415
C-H: OCC[CH]CCCBr + hydrogen atom ([H]); 408
C-H: OCCC[CH]CCBr + hydrogen atom ([H]); 409
C-H: OCCCC[CH]CBr + hydrogen atom ([H]); 401
C-H: OCCCCC[CH]Br + hydrogen atom ([H]); 412

### C#CBCC(C)=O

C-B: [C]#C + [BH]CC(C)=O; 610
C-B: [BH]C#C + [CH2]C(C)=O; 396
C-C: C#CB[CH2] + acetyl radical (C[C]=O); 319
C-C: C#CBC[C]=O + methyl radical ([CH3]); 354
C-H: [C]#CBCC(C)=O + hydrogen atom ([H]); 550
B-H: C#C[B]CC(C)=O + hydrogen atom ([H]); 421
C-H: C#CB[CH]C(C)=O + hydrogen atom ([H]); 381
C-H: C#CBCC([CH2])=O + hydrogen atom ([H]); 404

### aminoacetylene (C#CN)

C-N: [C]#C + amino radical ([NH2]); 505
C-H: [C]#CN + hydrogen atom ([H]); 495
N-H: C#C[NH] + hydrogen atom ([H]); 363